Isomers, calculated (isolated molecules, 298.15 K, machine-learned potential, ±0.6 kcal/mol)

C14H18O2

isomer                                    enthalpy above the lowest of these (kcal/mol)
CC(=O)O[C@H]1CC[C@H](c2ccccc2)CC1         0.0
COC(=O)[C@H]1CC[C@H](c2ccccc2)CC1         5.4
c1ccc(O[C@H]2CC[C@@H]([C@@H]3CO3)CC2)cc1  46.9
COc1ccc(/C=C/[C@@H]2C[C@H]2CCO)cc1        61.2

C4H2F3NO

isomer             enthalpy above the lowest of these (kcal/mol)
FC(F)(F)c1cocn1    0.0
FC(F)(F)c1cnco1    1.8
FC(F)(F)c1ncco1    3.8
N#CCC(=O)C(F)(F)F  5.1
N#C/C=C/OC(F)(F)F  8.9
FC(F)(F)c1cnoc1    24.5
FC(F)(F)c1ccon1    25.7
FC(F)(F)c1ccno1    26.0
Fc1cc(C(F)F)no1    37.7